Reaction thermochemistry (computed, isolated molecules, 298.15 K, ±3 kJ/mol)

| reaction | type | ΔH (kJ/mol) |
| --- | --- | --- |
| O=CCCc1ccc(Cl)c(S)c1 + Cl → O=CCCc1cccc(S)c1 + ClCl | reverse of the chlorination of the aromatic ring | 122.3 |
| N#CC(O)CCc1cccc(S)c1 → O=CCCc1cccc(S)c1 + C#N | reverse of the addition of hydrogen cyanide to the carbonyl group | 60.1 |
| ON=CCCc1cccc(S)c1 + O → O=CCCc1cccc(S)c1 + NO | reverse of the oxime formation | 51.0 |
| OC(O)CCc1cccc(S)c1 → O=CCCc1cccc(S)c1 + O | reverse of the hydration of the carbonyl group | 30.9 |
| C=O + CCCc1cccc(S)c1 → O=CCCc1cccc(S)c1 + C | reverse of the exchange of groups with methane | -45.5 |
| CN=CCCc1cccc(S)c1 + O → O=CCCc1cccc(S)c1 + CN | reverse of the imine formation with methylamine | 17.3 |
| O=C(O)CCc1cccc(S)c1 + O → O=CCCc1cccc(S)c1 + OO | reverse of the oxidation of the C(=O)-H group with hydrogen peroxide | 372.0 |
| OCCCc1cccc(S)c1 → O=CCCc1cccc(S)c1 + [H][H] | reverse of the hydrogenation of the C=O bond | 71.5 |
| O=Cc1cc(CCC(F)(F)F)ccc1Cl + Cl → O=Cc1cccc(CCC(F)(F)F)c1 + ClCl | reverse of the chlorination of the aromatic ring | 113.4 |
| CCC(F)(F)F + Cc1cccc(C=O)c1 → O=Cc1cccc(CCC(F)(F)F)c1 + C | reverse of the exchange of groups with methane | -7.7 |
| OC(O)c1cccc(CCC(F)(F)F)c1 → O=Cc1cccc(CCC(F)(F)F)c1 + O | reverse of the hydration of the carbonyl group | 14.8 |
| CN=Cc1cccc(CCC(F)(F)F)c1 + O → O=Cc1cccc(CCC(F)(F)F)c1 + CN | reverse of the imine formation with methylamine | 23.1 |
| O=Cc1cccc(C(Cl)CC(F)(F)F)c1 + Cl → O=Cc1cccc(CCC(F)(F)F)c1 + ClCl | reverse of the chlorination of a saturated carbon | 111.4 |
| O=C(O)c1cccc(CCC(F)(F)F)c1 + O → O=Cc1cccc(CCC(F)(F)F)c1 + OO | reverse of the oxidation of the C(=O)-H group with hydrogen peroxide | 365.0 |
| O=Cc1cc(CCC(F)(F)F)cc([N+](=O)[O-])c1 + O → O=Cc1cccc(CCC(F)(F)F)c1 + O[N+](=O)[O-] | reverse of the nitration of the aromatic ring with nitric acid | 120.1 |
| O=Cc1cc(CCC(F)(F)F)ccc1[N+](=O)[O-] + O → O=Cc1cccc(CCC(F)(F)F)c1 + O[N+](=O)[O-] | reverse of the nitration of the aromatic ring with nitric acid | 101.7 |
| O=Cc1cccc(C(Cl)CC2CC2)c1 + Cl → O=Cc1cccc(CCC2CC2)c1 + ClCl | reverse of the chlorination of a saturated carbon | 125.4 |
| CC(C)CCc1cccc(C=O)c1 → O=Cc1cccc(CCC2CC2)c1 + [H][H] | reverse of the opening of the three-membered ring with hydrogen | 156.2 |
| O=C(O)c1cccc(CCC2CC2)c1 + O → O=Cc1cccc(CCC2CC2)c1 + OO | reverse of the oxidation of the C(=O)-H group with hydrogen peroxide | 364.6 |
| CCCCCc1cccc(C=O)c1 → O=Cc1cccc(CCC2CC2)c1 + [H][H] | reverse of the opening of the three-membered ring with hydrogen | 150.1 |
| O=Cc1cc(CCC2CC2)cc([N+](=O)[O-])c1 + O → O=Cc1cccc(CCC2CC2)c1 + O[N+](=O)[O-] | reverse of the nitration of the aromatic ring with nitric acid | 124.8 |
| OC(O)c1cccc(CCC2CC2)c1 → O=Cc1cccc(CCC2CC2)c1 + O | reverse of the hydration of the carbonyl group | 12.8 |
| OCc1cccc(CCC2CC2)c1 → O=Cc1cccc(CCC2CC2)c1 + [H][H] | reverse of the hydrogenation of the C=O bond | 56.9 |
| O=Cc1cccc(CCC2CC2Cl)c1 + Cl → O=Cc1cccc(CCC2CC2)c1 + ClCl | reverse of the chlorination of a saturated carbon | 121.0 |
| O=Cc1cccc(C(Cl)CCc2ccccc2)c1 + Cl → O=Cc1cccc(CCCc2ccccc2)c1 + ClCl | reverse of the chlorination of a saturated carbon | 126.2 |
| C=O + Cc1cccc(CCCc2ccccc2)c1 → O=Cc1cccc(CCCc2ccccc2)c1 + C | reverse of the exchange of groups with methane | -54.2 |
| ON=Cc1cccc(CCCc2ccccc2)c1 + O → O=Cc1cccc(CCCc2ccccc2)c1 + NO | reverse of the oxime formation | 52.1 |
| COC(O)c1cccc(CCCc2ccccc2)c1 → O=Cc1cccc(CCCc2ccccc2)c1 + CO | reverse of the addition of methanol to the carbonyl group | 30.2 |
| O=Cc1cccc(CCCc2ccccc2)c1[N+](=O)[O-] + O → O=Cc1cccc(CCCc2ccccc2)c1 + O[N+](=O)[O-] | reverse of the nitration of the aromatic ring with nitric acid | 99.8 |
| N#CC(O)c1cccc(CCCc2ccccc2)c1 → O=Cc1cccc(CCCc2ccccc2)c1 + C#N | reverse of the addition of hydrogen cyanide to the carbonyl group | 46.8 |
| O=Cc1cc(CCCc2ccccc2)cc([N+](=O)[O-])c1 + O → O=Cc1cccc(CCCc2ccccc2)c1 + O[N+](=O)[O-] | reverse of the nitration of the aromatic ring with nitric acid | 124.4 |
| O=Cc1cccc(CCCc2ccc(Cl)cc2)c1 + Cl → O=Cc1cccc(CCCc2ccccc2)c1 + ClCl | reverse of the chlorination of the aromatic ring | 123.4 |
| N#CC(O)c1cccc(CCF)c1 → O=Cc1cccc(CCF)c1 + C#N | reverse of the addition of hydrogen cyanide to the carbonyl group | 35.7 |
| O=Cc1cccc(CCF)c1[N+](=O)[O-] + O → O=Cc1cccc(CCF)c1 + O[N+](=O)[O-] | reverse of the nitration of the aromatic ring with nitric acid | 100.7 |
| COC(O)c1cccc(CCF)c1 → O=Cc1cccc(CCF)c1 + CO | reverse of the addition of methanol to the carbonyl group | 34.6 |
| ON=Cc1cccc(CCF)c1 + O → O=Cc1cccc(CCF)c1 + NO | reverse of the oxime formation | 52.4 |
| O=Cc1cccc(CC(F)Cl)c1 + Cl → O=Cc1cccc(CCF)c1 + ClCl | reverse of the chlorination of a saturated carbon | 130.4 |
| CN=Cc1cccc(CCF)c1 + O → O=Cc1cccc(CCF)c1 + CN | reverse of the imine formation with methylamine | 21.6 |
| CCc1cccc(C=O)c1 + CF → O=Cc1cccc(CCF)c1 + C | reverse of the exchange of groups with methane | -24.6 |
| OC(O)c1cccc(CCF)c1 → O=Cc1cccc(CCF)c1 + O | reverse of the hydration of the carbonyl group | 14.2 |
| ON=Cc1cccc(CCS)c1 + O → O=Cc1cccc(CCS)c1 + NO | reverse of the oxime formation | 52.3 |
| O=C(O)c1cccc(CCS)c1 + O → O=Cc1cccc(CCS)c1 + OO | reverse of the oxidation of the C(=O)-H group with hydrogen peroxide | 364.8 |
| CCc1cccc(C=O)c1 + CS → O=Cc1cccc(CCS)c1 + C | reverse of the exchange of groups with methane | -18.0 |
| COC(O)c1cccc(CCS)c1 → O=Cc1cccc(CCS)c1 + CO | reverse of the addition of methanol to the carbonyl group | 34.4 |
| N#CC(O)c1cccc(CCS)c1 → O=Cc1cccc(CCS)c1 + C#N | reverse of the addition of hydrogen cyanide to the carbonyl group | 36.7 |
| CCS + Cc1cccc(C=O)c1 → O=Cc1cccc(CCS)c1 + C | reverse of the exchange of groups with methane | -14.4 |
| O=Cc1cccc(CC(S)Cl)c1 + Cl → O=Cc1cccc(CCS)c1 + ClCl | reverse of the chlorination of a saturated carbon | 116.7 |
| O=Cc1cccc(CCS)c1[N+](=O)[O-] + O → O=Cc1cccc(CCS)c1 + O[N+](=O)[O-] | reverse of the nitration of the aromatic ring with nitric acid | 97.8 |